A distorted molecule: calculated positions (Å) and forces (eV/Å, ±0.009); atoms in the order of the SMILES, hydrogens last

## COCC(=C=O)Oc1ccccc1

Energy above the relaxed shape: 0.441 eV

atom x y z Fx Fy Fz
C1 2.488 -1.175 2.053 0.785 -1.272 1.081
O2 1.276 -1.085 1.354 1.319 -0.342 -0.882
C3 0.231 -0.805 2.185 -1.244 1.705 0.617
C4 -1.019 -0.571 1.405 0.451 0.640 -0.080
C5 -1.993 -1.451 1.373 1.581 1.320 0.224
O6 -2.825 -2.224 1.402 -2.098 -1.902 -0.068
O7 -1.257 0.653 0.777 0.254 -0.560 -0.074
C8 -0.906 0.766 -0.565 -0.143 1.046 0.559
C9 -0.229 -0.211 -1.300 -1.284 1.400 1.116
C10 0.054 0.038 -2.605 0.543 -0.422 -1.093
C11 -0.270 1.241 -3.218 0.269 0.281 -0.624
C12 -0.898 2.227 -2.466 -0.349 -0.403 1.011
C13 -1.240 2.013 -1.092 1.791 -1.938 -3.464
H14 3.301 -1.391 1.332 -0.659 -0.050 0.459
H15 2.442 -2.000 2.878 0.104 1.153 -1.444
H16 2.753 -0.249 2.577 -0.241 0.090 -0.115
H17 0.428 0.132 2.768 -0.077 -0.485 -0.331
H18 0.060 -1.579 2.908 -0.075 -0.720 0.489
H19 -0.001 -1.091 -0.788 0.524 -1.337 0.347
H20 0.554 -0.748 -3.155 0.045 0.112 -0.180
H21 0.019 1.408 -4.277 -0.389 -0.064 0.922
H22 -1.168 3.152 -2.941 -0.014 0.307 0.010
H23 -1.684 2.779 -0.582 -1.095 1.442 1.517

Bond to hydrogen, length, relaxed length, force on H away from its neighbour:
C1–H14 1.108 1.085 -0.773
C1–H15 1.168 1.094 -1.839
C1–H16 1.096 1.094 -0.037
C3–H17 1.121 1.097 -0.591
C3–H18 1.073 1.097 0.861
C9–H19 1.043 1.079 1.412
C10–H20 1.082 1.081 0.031
C11–H21 1.110 1.081 -0.990
C12–H22 1.074 1.080 0.263
C13–H23 1.022 1.079 2.314